**Conformers of CO[C@@]1(OC(=O)[C@H]2CCc3cnccc3NC2)CCC[C@@](C)(O)N1 (calculated, gas phase, atoms numbered as in the SMILES, hydrogens last, from a machine-learned potential, ±0.004 eV)**

conformer: shape | energy above the lowest (eV)
- 1: C1-O2-C3-O4 -62°; O2-C3-O4-C5 -66°; C3-O4-C5-O6 0°; O4-C5-C7-C8 79°; C20-C21-O23-H48 88°; O2 on C3 axial; O4 on C3 equatorial; C22 on C21 equatorial; O23 on C21 axial; hydrogen bond O23-H···O2 1.97 Å; hydrogen bond N24-H···O6 2.11 Å | 0.000
- 2: C1-O2-C3-O4 64°; O2-C3-O4-C5 -91°; C3-O4-C5-O6 7°; O4-C5-C7-C8 -29°; C20-C21-O23-H48 69°; O2 on C3 axial; O4 on C3 equatorial; C22 on C21 equatorial; O23 on C21 axial; hydrogen bond O23-H···O2 2.12 Å; hydrogen bond N24-H···O6 2.06 Å | 0.081
- 3: C1-O2-C3-O4 -62°; O2-C3-O4-C5 -66°; C3-O4-C5-O6 1°; O4-C5-C7-C8 -71°; C20-C21-O23-H48 89°; O2 on C3 axial; O4 on C3 equatorial; C22 on C21 equatorial; O23 on C21 axial; hydrogen bond O23-H···O2 1.97 Å; hydrogen bond N24-H···O6 2.12 Å | 0.082
- 4: C1-O2-C3-O4 -69°; O2-C3-O4-C5 -171°; C3-O4-C5-O6 2°; O4-C5-C7-C8 38°; C20-C21-O23-H48 98°; O2 on C3 axial; O4 on C3 equatorial; C22 on C21 equatorial; O23 on C21 axial; hydrogen bond O23-H···O2 1.95 Å; hydrogen bond N24-H···O6 2.11 Å | 0.166
- 5: C1-O2-C3-O4 69°; O2-C3-O4-C5 -179°; C3-O4-C5-O6 6°; O4-C5-C7-C8 69°; C20-C21-O23-H48 -52°; O2 on C3 axial; O4 on C3 equatorial; C22 on C21 equatorial; O23 on C21 axial; hydrogen bond N24-H···O6 2.06 Å | 0.211